## Calculated conformers (isolated molecules, atoms numbered as in the SMILES, hydrogens last, ±0.1 kcal/mol)

### CS[C@H]1CS[C@](C(N)=O)([C@H](C(C)C)[C@@H](CCO)C(=O)O)[C@@H]1Cl

conformer,shape,ΔE (kcal/mol)
1,C1-S2-C3-C4 180°; S5-C6-C7-N8 -33°; C6-C7-N8-H29 176°; S5-C6-C10-C11 -171°; C6-C10-C11-C12 -83°; hydrogen bond O17-H···O19 2.11 Å,0.00
2,C1-S2-C3-C4 73°; S5-C6-C7-N8 -47°; C6-C7-N8-H29 4°; S5-C6-C10-C11 -179°; C6-C10-C11-C12 137°; hydrogen bond O17-H···O19 1.83 Å,1.42
3,C1-S2-C3-C4 180°; S5-C6-C7-N8 -39°; C6-C7-N8-H29 33°; S5-C6-C10-C11 -41°; C6-C10-C11-C12 107°,1.53
4,C1-S2-C3-C4 172°; S5-C6-C7-N8 -60°; C6-C7-N8-H29 172°; S5-C6-C10-C11 -37°; C6-C10-C11-C12 95°,5.10

### CS[C@H]1CS[C@](C(N)=O)([C@@H](C(C)C)[C@@H](CCO)C(=O)O)[C@@H]1Cl

conformer,shape,ΔE (kcal/mol)
1,C1-S2-C3-C4 -75°; S5-C6-C7-N8 3°; C6-C7-N8-H29 -12°; S5-C6-C10-C11 -60°; C6-C10-C11-C12 -145°,0.00
2,C1-S2-C3-C4 180°; S5-C6-C7-N8 -27°; C6-C7-N8-H29 21°; S5-C6-C10-C11 35°; C6-C10-C11-C12 -89°; hydrogen bond O17-H···O9 2.03 Å,0.50
3,C1-S2-C3-C4 -178°; S5-C6-C7-N8 -25°; C6-C7-N8-H29 25°; S5-C6-C10-C11 73°; C6-C10-C11-C12 88°,1.61
4,C1-S2-C3-C4 -178°; S5-C6-C7-N8 -23°; C6-C7-N8-H29 171°; S5-C6-C10-C11 39°; C6-C10-C11-C12 38°,4.10

### CS[C@H]1CS[C@@H](C)N1

conformer,shape,ΔE (kcal/mol)
1,C1-S2-C3-C4 170°,0.00
2,C1-S2-C3-C4 54°,2.33
3,C1-S2-C3-C4 -70°,2.63
4,C1-S2-C3-C4 -178°,3.21
5,C1-S2-C3-C4 81°,4.42

19
CS[C@H]1CS[C@@H](C)N1 conformer 1, 0.00 kcal/mol
C 1.244 0.850 2.684
S 1.991 0.898 1.045
C 0.498 0.808 0.051
C 0.843 1.078 -1.421
S -0.503 0.315 -2.370
C -1.197 -0.514 -0.850
C -1.670 -1.914 -1.159
N -0.162 -0.485 0.154
H 0.667 -0.062 2.809
H 2.057 0.872 3.405
H 0.609 1.719 2.836
H -0.206 1.567 0.400
H 0.902 2.144 -1.627
H 1.791 0.609 -1.683
H -2.025 0.106 -0.508
H -2.103 -2.365 -0.267
H -0.837 -2.525 -1.505
H -2.425 -1.898 -1.943
H 0.525 -1.206 -0.050

19
CS[C@H]1CS[C@@H](C)N1 conformer 2, 2.33 kcal/mol
C -2.302 -2.299 -0.486
S -1.966 -0.621 -1.050
C -0.666 -0.178 0.125
C 0.505 -1.170 0.174
S 1.902 -0.204 0.816
C 0.980 1.403 0.597
C 1.875 2.482 0.038
N -0.152 1.126 -0.253
H -3.155 -2.653 -1.059
H -1.458 -2.960 -0.663
H -2.565 -2.301 0.570
H -1.102 -0.089 1.122
H 0.729 -1.540 -0.826
H 0.302 -2.010 0.834
H 0.609 1.683 1.582
H 1.323 3.417 -0.044
H 2.733 2.640 0.688
H 2.246 2.194 -0.946
H 0.164 1.081 -1.219

19
CS[C@H]1CS[C@@H](C)N1 conformer 3, 2.63 kcal/mol
C -0.981 -0.988 -2.403
S -0.248 -2.210 -1.302
C 0.431 -1.153 -0.010
C 1.645 -0.320 -0.463
S 1.777 1.032 0.741
C 0.164 0.561 1.544
C -0.623 1.784 1.947
N -0.549 -0.275 0.610
H -0.255 -0.247 -2.731
H -1.839 -0.502 -1.944
H -1.326 -1.541 -3.273
H 0.764 -1.859 0.753
H 2.548 -0.925 -0.466
H 1.492 0.091 -1.459
H 0.412 -0.041 2.418
H -1.545 1.485 2.445
H -0.044 2.403 2.629
H -0.865 2.384 1.070
H -0.956 0.322 -0.104

19
CS[C@H]1CS[C@@H](C)N1 conformer 4, 3.21 kcal/mol
C -0.169 1.442 2.139
S 1.175 0.555 1.339
C 0.711 0.859 -0.390
C 1.710 0.133 -1.300
S 1.029 -1.524 -1.551
C -0.668 -1.020 -1.003
C -1.117 -1.865 0.175
N -0.632 0.407 -0.712
H -0.021 1.342 3.212
H -0.149 2.498 1.874
H -1.124 1.008 1.856
H 0.750 1.936 -0.554
H 1.793 0.657 -2.251
H 2.697 0.054 -0.851
H -1.347 -1.177 -1.840
H -1.088 -2.921 -0.091
H -0.464 -1.704 1.028
H -2.140 -1.600 0.446
H -0.945 0.921 -1.525

### CS[C@H]1CS[C@H](N(C=O)S(=O)(=O)[C@]2(C[C@H](N)O)CC[C@@H](S)S2)S1

conformer,shape,ΔE (kcal/mol)
1,C1-S2-C3-C4 -60°; S5-C6-N7-C8 -63°; C6-N7-C8-O9 -3°; C6-N7-S10-O11 -28°; N7-S10-C13-C14 174°; hydrogen bond N16-H···O11 2.23 Å,0.00
2,C1-S2-C3-C4 -60°; S5-C6-N7-C8 -70°; C6-N7-C8-O9 8°; C6-N7-S10-O11 17°; N7-S10-C13-C14 -174°,0.20
3,C1-S2-C3-C4 -57°; S5-C6-N7-C8 -70°; C6-N7-C8-O9 10°; C6-N7-S10-O11 146°; N7-S10-C13-C14 -177°,1.73
4,C1-S2-C3-C4 -55°; S5-C6-N7-C8 -64°; C6-N7-C8-O9 -5°; C6-N7-S10-O11 -150°; N7-S10-C13-C14 -52°,2.19
5,C1-S2-C3-C4 84°; S5-C6-N7-C8 -63°; C6-N7-C8-O9 -8°; C6-N7-S10-O11 -136°; N7-S10-C13-C14 -49°,3.63

### CS[C@H]1CS[C@H](N(C=O)S(=O)(=O)[C@]2(C[C@@H](N)O)CC[C@H](S)S2)S1

conformer,shape,ΔE (kcal/mol)
1,C1-S2-C3-C4 -55°; S5-C6-N7-C8 -62°; C6-N7-C8-O9 -5°; C6-N7-S10-O11 -156°; N7-S10-C13-C14 -75°,0.00
2,C1-S2-C3-C4 72°; S5-C6-N7-C8 -59°; C6-N7-C8-O9 -2°; C6-N7-S10-O11 -160°; N7-S10-C13-C14 52°,1.68
3,C1-S2-C3-C4 73°; S5-C6-N7-C8 -62°; C6-N7-C8-O9 0°; C6-N7-S10-O11 -27°; N7-S10-C13-C14 -69°,2.69
4,C1-S2-C3-C4 -56°; S5-C6-N7-C8 -64°; C6-N7-C8-O9 4°; C6-N7-S10-O11 143°; N7-S10-C13-C14 179°; hydrogen bond N16-H···O12 2.27 Å; hydrogen bond O17-H···O12 2.06 Å,2.71
5,C1-S2-C3-C4 178°; S5-C6-N7-C8 -64°; C6-N7-C8-O9 -169°; C6-N7-S10-O11 -13°; N7-S10-C13-C14 176°,3.21

### CS[C@H]1CS[C@H](N(C=O)S(=O)(=O)[C@]2(C[C@@H](N)O)CC[C@@H](S)S2)S1

conformer,shape,ΔE (kcal/mol)
1,C1-S2-C3-C4 165°; S5-C6-N7-C8 -63°; C6-N7-C8-O9 -8°; C6-N7-S10-O11 -153°; N7-S10-C13-C14 173°,0.00
2,C1-S2-C3-C4 -60°; S5-C6-N7-C8 -64°; C6-N7-C8-O9 -3°; C6-N7-S10-O11 -24°; N7-S10-C13-C14 -172°,0.15
3,C1-S2-C3-C4 175°; S5-C6-N7-C8 -61°; C6-N7-C8-O9 3°; C6-N7-S10-O11 25°; N7-S10-C13-C14 -60°,2.01
4,C1-S2-C3-C4 -56°; S5-C6-N7-C8 -63°; C6-N7-C8-O9 -4°; C6-N7-S10-O11 -156°; N7-S10-C13-C14 -73°,2.20
5,C1-S2-C3-C4 -60°; S5-C6-N7-C8 -71°; C6-N7-C8-O9 10°; C6-N7-S10-O11 15°; N7-S10-C13-C14 -173°,3.06